## Interaction energies, calculated (isolated molecules, molecules kept rigid in the shapes that they have in contact, zero with the same shapes far apart, ±0.4 kJ/mol)

### O=C=CC[SiH3] and formaldehyde, C=O, Si···O

distance (Å)  energy (kJ/mol)
3.36          -12.6
3.56          -17.2
3.76          -18.4
3.96          -17.6
4.16          -15.9
4.46          -13.0
4.76          -10.1
5.26          -6.4
5.76          -3.9
6.76          -1.3
7.76          -0.4
9.76          0.0

### fluoroform, FC(F)F and indole, c1ccc2[nH]ccc2c1, C···C

distance (Å)  energy (kJ/mol)
3.06          -12.0
3.26          -19.9
3.46          -21.7
3.66          -20.7
3.86          -18.5
4.16          -14.9
4.46          -11.7
4.96          -7.7
5.46          -5.2
6.46          -2.6
7.46          -1.5
9.46          -0.6

### C#CCC(=O)Br and fluorobenzene, Fc1ccccc1, Br···C

distance (Å)  energy (kJ/mol)
3.30          -11.4
3.50          -20.9
3.70          -23.1
3.90          -21.8
4.10          -19.2
4.40          -14.9
4.70          -11.2
5.20          -6.8
5.70          -4.1
6.70          -1.8
7.70          -0.9
9.70          -0.3

### N#CCC(N)=S and methyl formate, COC=O, H···O

distance (Å)  energy (kJ/mol)
1.52          -18.4
1.72          -37.7
1.92          -42.0
2.12          -39.6
2.32          -34.9
2.62          -27.3
2.92          -20.8
3.42          -13.2
3.92          -8.6
4.92          -4.1
5.92          -2.2
7.92          -0.9

### CN(C)C=C=O and thiophene, c1ccsc1, C···S

distance (Å)  energy (kJ/mol)
3.51          -6.3
3.71          -13.8
3.91          -15.5
4.11          -14.5
4.31          -12.6
4.61          -9.5
4.91          -6.9
5.41          -4.0
5.91          -2.4
6.91          -0.9
7.91          -0.4
9.91          -0.1

### C1CN1 and aniline, Nc1ccccc1, N···H

distance (Å)  energy (kJ/mol)
1.68          -12.6
1.88          -26.6
2.08          -29.8
2.28          -28.1
2.48          -24.6
2.78          -18.9
3.08          -14.2
3.58          -8.7
4.08          -5.5
5.08          -2.4
6.08          -1.2
8.08          -0.5